**Computed conformers (isolated molecules, atoms numbered as in the SMILES, hydrogens last, from a machine-learned potential, ±0.1 kcal/mol)**

**CCO[C@H]1[C@@H](Cl)S[C@@H](C#N)N[C@]2(S(C)(=O)=O)CC[C@]12Cl**

conformer	shape	ΔE (kcal/mol)
1	C1-C2-O3-C4 179°; C2-O3-C4-C5 108°; N11-C12-S13-C14 52°; hydrogen bond N11-H···O3 2.09 Å	0.00
2	C1-C2-O3-C4 173°; C2-O3-C4-C5 83°; N11-C12-S13-C14 -58°	0.47
3	C1-C2-O3-C4 176°; C2-O3-C4-C5 110°; N11-C12-S13-C14 -58°	0.54
4	C1-C2-O3-C4 79°; C2-O3-C4-C5 88°; N11-C12-S13-C14 52°; hydrogen bond N11-H···O3 2.07 Å	1.56
5	C1-C2-O3-C4 69°; C2-O3-C4-C5 81°; N11-C12-S13-C14 -58°	1.87

**O=C1C[C@H]([N+](=O)[O-])CCN1O**

conformer	shape	ΔE (kcal/mol)
1	C3-C4-N5-O6 -24°; C9-N10-O11-H19 -156°; hydrogen bond O11-H···O1 1.92 Å	0.00
2	C3-C4-N5-O6 -54°; C9-N10-O11-H19 161°; hydrogen bond O11-H···O1 1.92 Å	0.54
3	C3-C4-N5-O6 147°; C9-N10-O11-H19 160°; hydrogen bond O11-H···O1 1.92 Å	0.60

19
O=C1C[C@H]([N+](=O)[O-])CCN1O conformer 1, 0.00 kcal/mol
O 2.089 0.692 -1.655
C 1.076 0.557 -0.982
C 0.937 1.112 0.415
C -0.107 0.421 1.268
N 0.411 -0.900 1.779
O 1.308 -1.444 1.154
O -0.145 -1.356 2.764
C -1.378 0.130 0.481
C -1.076 -0.678 -0.768
N -0.026 -0.023 -1.515
O 0.188 -0.623 -2.755
H 1.921 1.072 0.874
H 0.657 2.163 0.324
H -0.332 0.985 2.169
H -2.089 -0.405 1.106
H -1.819 1.087 0.203
H -1.954 -0.727 -1.408
H -0.774 -1.701 -0.525
H 1.113 -0.362 -2.929

19
O=C1C[C@H]([N+](=O)[O-])CCN1O conformer 2, 0.54 kcal/mol
O 1.822 -0.411 -2.162
C 1.031 -0.352 -1.227
C 1.274 0.477 0.012
C -0.028 0.909 0.662
N 0.255 1.540 1.996
O 0.909 0.888 2.794
O -0.210 2.650 2.199
C -0.946 -0.283 0.867
C -1.301 -0.870 -0.486
N -0.093 -1.101 -1.242
O -0.336 -1.759 -2.444
H 1.849 -0.121 0.720
H 1.882 1.328 -0.286
H -0.524 1.690 0.091
H -0.434 -1.023 1.481
H -1.860 0.018 1.378
H -1.807 -1.826 -0.369
H -1.962 -0.204 -1.048
H 0.481 -1.547 -2.937

19
O=C1C[C@H]([N+](=O)[O-])CCN1O conformer 3, 0.60 kcal/mol
O -2.064 -0.986 1.721
C -1.264 -0.511 0.923
C -0.047 0.279 1.340
C 1.065 0.175 0.315
N 2.178 1.139 0.625
O 3.307 0.775 0.339
O 1.880 2.228 1.089
C 0.552 0.489 -1.081
C -0.509 -0.526 -1.462
N -1.490 -0.618 -0.406
O -2.559 -1.441 -0.747
H -0.337 1.323 1.457
H 0.261 -0.094 2.314
H 1.544 -0.802 0.333
H 1.366 0.447 -1.802
H 0.132 1.495 -1.086
H -1.025 -0.217 -2.369
H -0.070 -1.511 -1.641
H -2.922 -1.645 0.138

**O/N=C/[C@H]1CNCC[C@H]1Sc1ccnnn1**

conformer	shape	ΔE (kcal/mol)
1	H17-O1-N2-C3 179°; N2-C3-C4-C5 122°; C8-C9-S10-C11 -165°; C9-S10-C11-C12 -173°; C3 on C4 axial; S10 on C9 equatorial	0.00
2	H17-O1-N2-C3 -179°; N2-C3-C4-C5 -13°; C8-C9-S10-C11 -150°; C9-S10-C11-C12 -174°; C3 on C4 equatorial; S10 on C9 axial	0.37
3	H17-O1-N2-C3 -178°; N2-C3-C4-C5 -15°; C8-C9-S10-C11 -150°; C9-S10-C11-C12 -174°; C3 on C4 equatorial; S10 on C9 axial	1.23
4	H17-O1-N2-C3 179°; N2-C3-C4-C5 6°; C8-C9-S10-C11 -80°; C9-S10-C11-C12 -180°; C3 on C4 equatorial; S10 on C9 axial	1.52
5	H17-O1-N2-C3 180°; N2-C3-C4-C5 -122°; C8-C9-S10-C11 -150°; C9-S10-C11-C12 175°; C3 on C4 axial; S10 on C9 equatorial	1.60

**O/N=C/[C@H]1CNCC[C@@H]1Sc1ccnnn1**

conformer	shape	ΔE (kcal/mol)
1	H17-O1-N2-C3 178°; N2-C3-C4-C5 125°; C8-C9-S10-C11 153°; C9-S10-C11-C12 172°; C3 on C4 equatorial; S10 on C9 equatorial	0.00
2	H17-O1-N2-C3 -179°; N2-C3-C4-C5 109°; C8-C9-S10-C11 75°; C9-S10-C11-C12 -175°; C3 on C4 equatorial; S10 on C9 equatorial	0.06
3	H17-O1-N2-C3 180°; N2-C3-C4-C5 -11°; C8-C9-S10-C11 79°; C9-S10-C11-C12 179°; C3 on C4 equatorial; S10 on C9 equatorial	1.38
4	H17-O1-N2-C3 -179°; N2-C3-C4-C5 -16°; C8-C9-S10-C11 -66°; C9-S10-C11-C12 178°; C3 on C4 equatorial; S10 on C9 equatorial	1.91
5	H17-O1-N2-C3 -176°; N2-C3-C4-C5 -14°; C8-C9-S10-C11 148°; C9-S10-C11-C12 2°; C3 on C4 equatorial; S10 on C9 equatorial	3.54

**O/N=C\[C@H]1CNCC[C@@H]1Sc1ccnnn1**

conformer	shape	ΔE (kcal/mol)
1	H17-O1-N2-C3 178°; N2-C3-C4-C5 83°; C8-C9-S10-C11 77°; C9-S10-C11-C12 -177°; C3 on C4 equatorial; S10 on C9 equatorial	0.00
2	H17-O1-N2-C3 179°; N2-C3-C4-C5 84°; C8-C9-S10-C11 139°; C9-S10-C11-C12 179°; C3 on C4 equatorial; S10 on C9 equatorial	0.46
3	H17-O1-N2-C3 -177°; N2-C3-C4-C5 127°; C8-C9-S10-C11 -70°; C9-S10-C11-C12 -171°; C3 on C4 equatorial; S10 on C9 equatorial	1.54
4	H17-O1-N2-C3 -179°; N2-C3-C4-C5 -66°; C8-C9-S10-C11 78°; C9-S10-C11-C12 -180°; C3 on C4 equatorial; S10 on C9 equatorial	2.23

**CCCNS(=O)(=O)CCl**

conformer	shape	ΔE (kcal/mol)
1	C1-C2-C3-N4 -64°; C2-C3-N4-S5 160°; C3-N4-S5-O6 177°; N4-S5-C8-Cl9 55°	0.00
2	C1-C2-C3-N4 180°; C2-C3-N4-S5 167°; C3-N4-S5-O6 177°; N4-S5-C8-Cl9 55°	0.02
3	C1-C2-C3-N4 -62°; C2-C3-N4-S5 -161°; C3-N4-S5-O6 50°; N4-S5-C8-Cl9 -54°	0.10
4	C1-C2-C3-N4 179°; C2-C3-N4-S5 86°; C3-N4-S5-O6 -9°; N4-S5-C8-Cl9 -59°	0.40
5	C1-C2-C3-N4 -61°; C2-C3-N4-S5 -86°; C3-N4-S5-O6 9°; N4-S5-C8-Cl9 59°	0.55

19
CCCNS(=O)(=O)CCl conformer 1, 0.00 kcal/mol
C 1.881 0.569 1.863
C 0.729 -0.423 1.823
C 0.196 -0.656 0.419
N -0.373 0.582 -0.118
S -0.572 0.762 -1.713
O -1.204 2.021 -1.911
O 0.649 0.411 -2.359
C -1.714 -0.518 -2.223
Cl -3.213 -0.470 -1.294
H 1.579 1.535 1.464
H 2.719 0.210 1.265
H 2.232 0.715 2.882
H -0.089 -0.081 2.463
H 1.047 -1.388 2.221
H -0.552 -1.455 0.427
H 1.006 -0.947 -0.248
H -1.159 0.961 0.394
H -1.233 -1.481 -2.080
H -1.930 -0.347 -3.273

19
CCCNS(=O)(=O)CCl conformer 2, 0.02 kcal/mol
C 0.329 -0.566 -2.887
C 0.991 -0.553 -1.517
C 0.092 0.083 -0.474
N 0.755 0.078 0.830
S 0.160 0.975 2.039
O 0.958 0.709 3.186
O -0.058 2.296 1.550
C -1.490 0.355 2.358
Cl -1.489 -1.381 2.673
H 0.116 0.447 -3.226
H -0.611 -1.117 -2.863
H 0.974 -1.038 -3.626
H 1.932 -0.004 -1.551
H 1.228 -1.575 -1.211
H -0.110 1.123 -0.728
H -0.863 -0.452 -0.436
H 1.053 -0.829 1.163
H -1.861 0.885 3.230
H -2.108 0.564 1.490

19
CCCNS(=O)(=O)CCl conformer 3, 0.10 kcal/mol
C 2.151 -0.756 -1.274
C 1.736 0.645 -0.849
C 0.568 0.652 0.122
N -0.621 0.061 -0.499
S -2.081 0.352 0.138
O -2.219 1.759 0.321
O -3.018 -0.414 -0.609
C -2.037 -0.299 1.805
Cl -1.547 -1.994 1.836
H 1.372 -1.247 -1.857
H 2.370 -1.380 -0.406
H 3.043 -0.725 -1.896
H 1.471 1.241 -1.722
H 2.574 1.143 -0.359
H 0.305 1.673 0.394
H 0.842 0.108 1.033
H -0.536 -0.909 -0.770
H -3.041 -0.201 2.207
H -1.332 0.290 2.384

19
CCCNS(=O)(=O)CCl conformer 4, 0.40 kcal/mol
C 1.271 1.880 -1.941
C 0.427 0.664 -1.589
C -0.160 0.787 -0.193
N -1.004 -0.349 0.186
S -0.373 -1.686 0.845
O 1.049 -1.632 0.767
O -1.121 -2.802 0.360
C -0.817 -1.574 2.569
Cl -0.186 -0.117 3.333
H 0.680 2.796 -1.897
H 2.104 1.986 -1.246
H 1.682 1.795 -2.944
H 1.028 -0.244 -1.634
H -0.386 0.550 -2.311
H 0.634 0.861 0.546
H -0.770 1.687 -0.109
H -1.769 -0.575 -0.431
H -1.899 -1.578 2.636
H -0.390 -2.448 3.054